**Conformers (computed, isolated molecules, atoms numbered as in the SMILES, hydrogens last, ±0.004 eV)**

C[C@@](Cc1sccc1C(F)(F)F)(c1noc(Br)n1)c1cnsc1F

conformer	shape	energy above the lowest (eV)
1	C1-C2-C3-C4 -59°; C2-C3-C4-S5 -68°; C7-C8-C9-F10 -116°; C1-C2-C13-N14 -116°; C1-C2-C19-C20 7°	0.000
2	C1-C2-C3-C4 -179°; C2-C3-C4-S5 -71°; C7-C8-C9-F10 -117°; C1-C2-C13-N14 110°; C1-C2-C19-C20 -167°	0.005
3	C1-C2-C3-C4 54°; C2-C3-C4-S5 69°; C7-C8-C9-F10 118°; C1-C2-C13-N14 11°; C1-C2-C19-C20 -180°	0.037
4	C1-C2-C3-C4 -167°; C2-C3-C4-S5 -88°; C7-C8-C9-F10 -173°; C1-C2-C13-N14 -102°; C1-C2-C19-C20 24°	0.040
5	C1-C2-C3-C4 -65°; C2-C3-C4-S5 88°; C7-C8-C9-F10 45°; C1-C2-C13-N14 -113°; C1-C2-C19-C20 24°	0.050

C[C@@](Cl)(OC(=O)c1nnon1)[C@H](C=O)CCO

conformer	shape	energy above the lowest (eV)
1	C1-C2-O4-C5 -178°; C2-O4-C5-O6 8°; O4-C5-C7-N8 8°; C1-C2-C12-C13 72°; C2-C12-C13-O14 -105°	0.000
2	C1-C2-O4-C5 -177°; C2-O4-C5-O6 7°; O4-C5-C7-N8 -177°; C1-C2-C12-C13 72°; C2-C12-C13-O14 -97°	0.005
3	C1-C2-O4-C5 -58°; C2-O4-C5-O6 2°; O4-C5-C7-N8 -179°; C1-C2-C12-C13 -53°; C2-C12-C13-O14 118°	0.035
4	C1-C2-O4-C5 68°; C2-O4-C5-O6 -11°; O4-C5-C7-N8 -4°; C1-C2-C12-C13 -172°; C2-C12-C13-O14 84°	0.051

C[C@@](Cl)(c1cc(C(N)=O)co1)[C@@H]1C[C@@H](S)CN1

conformer	shape	energy above the lowest (eV)
1	C1-C2-C4-C5 -7°; C5-C6-C7-N8 -166°; C6-C7-N8-H22 25°; C1-C2-C12-C13 52°; C13-C14-S15-H29 -177°	0.000
2	C1-C2-C4-C5 6°; C5-C6-C7-N8 -5°; C6-C7-N8-H22 -172°; C1-C2-C12-C13 176°; C13-C14-S15-H29 172°	0.005
3	C1-C2-C4-C5 175°; C5-C6-C7-N8 7°; C6-C7-N8-H22 172°; C1-C2-C12-C13 -69°; C13-C14-S15-H29 60°	0.012
4	C1-C2-C4-C5 -118°; C5-C6-C7-N8 1°; C6-C7-N8-H22 -6°; C1-C2-C12-C13 172°; C13-C14-S15-H29 57°	0.015
5	C1-C2-C4-C5 -117°; C5-C6-C7-N8 166°; C6-C7-N8-H22 -25°; C1-C2-C12-C13 -179°; C13-C14-S15-H29 48°	0.026

C[C@@](Cl)(c1cc(C(N)=O)co1)[C@H]1C[C@H](S)CN1

conformer	shape	energy above the lowest (eV)
1	C1-C2-C4-C5 127°; C5-C6-C7-N8 5°; C6-C7-N8-H22 16°; C1-C2-C12-C13 53°; C13-C14-S15-H29 -73°	0.000
2	C1-C2-C4-C5 135°; C5-C6-C7-N8 5°; C6-C7-N8-H22 15°; C1-C2-C12-C13 56°; C13-C14-S15-H29 178°	0.005
3	C1-C2-C4-C5 -5°; C5-C6-C7-N8 -5°; C6-C7-N8-H22 -172°; C1-C2-C12-C13 -64°; C13-C14-S15-H29 176°	0.015
4	C1-C2-C4-C5 136°; C5-C6-C7-N8 4°; C6-C7-N8-H22 14°; C1-C2-C12-C13 54°; C13-C14-S15-H29 67°	0.024
5	C1-C2-C4-C5 -4°; C5-C6-C7-N8 -167°; C6-C7-N8-H22 172°; C1-C2-C12-C13 -67°; C13-C14-S15-H29 71°	0.038

C[C@@H](Cl)[C@@H](N)C1(OC(=O)[C@@H]2CO[C@@H](C#N)C2)CC1

conformer	shape	energy above the lowest (eV)
1	C1-C2-C4-N5 56°; C2-C4-N5-H24 161°; C2-C4-C6-O7 -57°; C4-C6-O7-C8 -89°; C6-O7-C8-O9 -8°	0.000
2	C1-C2-C4-N5 -53°; C2-C4-N5-H24 -162°; C2-C4-C6-O7 60°; C4-C6-O7-C8 77°; C6-O7-C8-O9 2°	0.012
3	C1-C2-C4-N5 -53°; C2-C4-N5-H24 -158°; C2-C4-C6-O7 70°; C4-C6-O7-C8 -94°; C6-O7-C8-O9 -4°	0.024
4	C1-C2-C4-N5 57°; C2-C4-N5-H24 -68°; C2-C4-C6-O7 116°; C4-C6-O7-C8 70°; C6-O7-C8-O9 -4°	0.057
5	C1-C2-C4-N5 -53°; C2-C4-N5-H24 -159°; C2-C4-C6-O7 72°; C4-C6-O7-C8 -95°; C6-O7-C8-O9 5°	0.089

C[C@@H](Cl)[C@H](N)C1(OC(=O)[C@@H]2CO[C@@H](C#N)C2)CC1

conformer	shape	energy above the lowest (eV)
1	C1-C2-C4-N5 176°; C2-C4-N5-H24 51°; C2-C4-C6-O7 -86°; C4-C6-O7-C8 -76°; C6-O7-C8-O9 0°	0.000
2	C1-C2-C4-N5 175°; C2-C4-N5-H24 67°; C2-C4-C6-O7 57°; C4-C6-O7-C8 90°; C6-O7-C8-O9 7°	0.018
3	C1-C2-C4-N5 -178°; C2-C4-N5-H24 -179°; C2-C4-C6-O7 76°; C4-C6-O7-C8 -84°; C6-O7-C8-O9 -8°	0.028
4	C1-C2-C4-N5 -176°; C2-C4-N5-H24 47°; C2-C4-C6-O7 33°; C4-C6-O7-C8 79°; C6-O7-C8-O9 -7°; hydrogen bond N5-H···O9 2.12 Å	0.056
5	C1-C2-C4-N5 -67°; C2-C4-N5-H24 -57°; C2-C4-C6-O7 58°; C4-C6-O7-C8 84°; C6-O7-C8-O9 2°	0.066